Tautomeric equilibria, computed (isolated molecules, 298.15 K, ±0.02 eV)

tautomer A: tautomer B; ΔH (A to B) (eV); ΔG (A to B) (eV)
CC(O)=C1C=CC(CO)C=C1: CC(=O)C1C=CC(CO)C=C1; -0.120; -0.098
C=C(O)C1C=CC(CO)C=C1: CC(=O)C1C=CC(CO)C=C1; -0.517; -0.523
C=C(O)C1=CCC(CO)C=C1: CC(=O)C1C=CC(CO)C=C1; -0.403; -0.400
CC(=O)C1=CCC(CO)C=C1: CC(=O)C1C=CC(CO)C=C1; 0.145; 0.164
C=C(O)C1C=CCC=C1: CC(=O)C1C=CCC=C1; -0.482; -0.507
CC(=O)C1=CCCC=C1: CC(=O)C1C=CCC=C1; 0.183; 0.157
CC(O)=C1C=CCC=C1: CC(=O)C1C=CCC=C1; -0.088; -0.099
C=C(O)C1=CCCC=C1: CC(=O)C1C=CCC=C1; -0.342; -0.390
C=C(O)CC1C=CC(C(F)F)C=C1: CC(=O)CC1C=CC(C(F)F)C=C1; -0.505; -0.533
CC(O)=CC1C=CC(C(F)F)C=C1: CC(=O)CC1C=CC(C(F)F)C=C1; -0.453; -0.470
CC(O)=CC1C=CC(OC(F)(F)F)C=C1: CC(=O)CC1C=CC(OC(F)(F)F)C=C1; -0.447; -0.466
C=C(O)CC1C=CC(OC(F)(F)F)C=C1: CC(=O)CC1C=CC(OC(F)(F)F)C=C1; -0.506; -0.529